Distorted molecules: calculated positions (Å) and forces (eV/Å, ±0.009); atoms in the order of the SMILES, hydrogens last

CC(=O)O[C@@H](C)Cl

Energy above the relaxed shape: 3.380 eV

14
positions, forces
C -1.479 -2.019 0.405 0.876 4.187 2.236
C -1.134 -0.564 -0.274 8.461 -11.534 11.413
O -1.840 -0.098 -0.927 -8.574 8.442 -9.540
O 0.167 -0.260 0.237 -0.491 1.954 -1.627
C 0.624 0.910 -0.431 -0.164 0.384 -1.037
C 1.798 1.582 0.235 -2.659 -13.331 5.903
Cl 1.147 0.354 -2.163 -0.507 0.628 1.037
H -0.964 -2.738 -0.160 0.528 -1.209 -0.153
H -2.533 -2.064 0.444 -1.119 -0.513 -0.727
H -1.236 -1.869 1.522 0.421 -0.890 -1.796
H -0.240 1.610 -0.497 0.702 -0.532 -0.657
H 2.519 0.627 0.480 -0.603 3.203 -1.215
H 1.925 2.460 0.024 2.694 9.056 -3.244
H 1.349 1.650 1.274 0.434 0.156 -0.593

CC(=O)OCC(=O)C(=O)CB(O)O

Energy above the relaxed shape: 0.448 eV

22
positions, forces
C -2.536 -0.886 3.401 -0.319 -1.154 0.683
C -1.348 -0.403 2.669 0.139 0.360 -0.517
O -0.222 -0.816 2.740 0.030 -0.139 0.183
O -1.680 0.621 1.833 -0.079 -0.306 0.749
C -0.579 1.096 1.107 -2.579 0.492 -2.582
C -0.222 0.093 0.015 3.049 4.507 0.692
O -0.838 -0.839 -0.257 -2.744 -4.107 -1.001
C 1.032 0.507 -0.830 -0.830 -1.079 0.227
O 1.499 1.605 -0.658 0.349 0.476 -0.009
C 1.519 -0.522 -1.804 0.979 1.358 -0.789
B 1.809 0.104 -3.269 0.316 2.790 1.623
O 2.197 1.441 -3.380 -0.320 -1.280 0.021
O 1.668 -0.569 -4.397 0.044 -0.577 -1.028
H -2.261 -1.702 4.098 0.021 0.739 -0.246
H -3.040 -0.071 3.915 0.034 -0.048 0.007
H -3.239 -1.344 2.706 -0.031 0.264 -0.186
H -0.946 2.043 0.620 0.505 -0.921 0.342
H 0.236 1.318 1.677 2.142 0.514 1.664
H 2.521 -0.790 -1.457 -0.074 -0.304 0.082
H 0.879 -1.365 -1.880 -0.460 -0.773 0.371
H 2.215 1.907 -2.534 -0.012 -0.320 -0.125
H 1.405 -1.466 -4.230 -0.156 -0.490 -0.161